Calculated geometry (gas phase, Å, at the energy minimum)

22
C6H13NOS
H 0.4190 1.8703 2.8045
H 1.9388 1.4864 1.9864
H 1.0308 2.9363 1.5313
H 1.1080 -1.5762 -0.6596
H -0.4631 -3.1313 -1.4046
H -2.7458 -1.1888 1.4755
C 0.1809 0.1398 -1.5081
H 1.9118 0.7923 -0.4064
S -2.3749 -0.7205 0.2811
C 0.8707 1.0978 -0.5436
H -0.8291 1.4952 0.7023
O 0.0864 -0.2318 1.3310
H 0.8766 2.1134 -0.9427
C -0.5918 -1.1311 0.4951
H -0.8265 0.5001 -1.7414
C 0.9396 1.8986 1.8497
H -0.5570 -2.0916 1.0055
N -0.4966 -2.1987 -1.7967
C 0.0906 -1.2400 -0.8782
H -1.4760 -1.9868 -1.9433
H 0.7210 0.0663 -2.4509
C 0.1866 1.1002 0.8131
SMILES: C[C@H]1CC[C@H](N)[C@H](S)O1

22
C6H13NOS
H -2.6574 0.0327 -2.3006
H 1.5487 -1.0476 -0.5787
H 0.5385 2.3570 0.6223
C 0.9958 0.2889 1.0017
O -0.4721 -1.2482 -0.1633
H 2.7072 -0.2027 1.9948
S 1.3434 -2.4582 1.2768
H -1.6067 1.1322 0.3469
H -0.2033 -0.2728 -1.9530
H -1.1626 1.8691 -1.1922
H 0.3764 -2.2869 2.1873
C -0.8696 1.1149 -0.4600
C 0.8525 -1.0424 0.2699
C 0.5213 1.4076 0.0830
C -2.2791 -0.6717 -1.5610
H 0.3307 0.2429 1.8761
N 2.3947 0.5000 1.3372
H -2.9609 -0.6860 -0.7117
H -2.2536 -1.6658 -2.0015
H 2.5197 1.4058 1.7691
C -0.9007 -0.2603 -1.1038
H 1.2372 1.4914 -0.7391
SMILES: C[C@H]1CC[C@H](N)[C@@H](S)O1